Vibrations (computed, isolated molecules, harmonic)

**CC[P@@](CNC)C[C@@H]1CCC[C@H]2C[C@@H]3CSC[C@@]3(C(F)(F)F)O[C@@H]21, C17H29F3NOPS**

Frequencies (harmonic, cm-1): 25, 32, 38, 55, 67, 77, 87, 97, 112, 119, 134, 154, 173, 190, 199, 205, 213, 236, 240, 256, 268, 293, 300, 303, 306, 315, 327, 360, 389, 390, 400, 413, 475, 493, 496, 528, 558, 571, 582, 629, 636, 674, 690, 734, 740, 753, 757, 771, 779, 792, 832, 853, 856, 869, 879, 904, 909, 920, 938, 952, 995, 998, 1006, 1022, 1026, 1052, 1054, 1063, 1074, 1088, 1091, 1113, 1120, 1131, 1135, 1142, 1145, 1152, 1166, 1171, 1185, 1194, 1207, 1222, 1225, 1227, 1242, 1255, 1265, 1268, 1275, 1278, 1282, 1284, 1314, 1318, 1330, 1334, 1352, 1358, 1369, 1381, 1383, 1392, 1398, 1406, 1415, 1416, 1430, 1452, 1462, 1469, 1483, 1489, 1494, 1497, 1499, 1503, 1505, 1506, 1509, 1510, 1514, 1546, 2910, 2965, 2978, 3006, 3018, 3022, 3024, 3030, 3034, 3036, 3039, 3042, 3048, 3062, 3068, 3069, 3073, 3075, 3078, 3080, 3082, 3088, 3098, 3104, 3114, 3116, 3133, 3140, 3515
Zero-point energy: 283.9 kcal/mol
Entropy at 298.15 K (vibrations below 60 cm^-1 counted as 60): 695.8 J/(mol K)
Rotational constants (GHz): 0.309, 0.153, 0.125

**CC[P@@](CNC)C[C@@H]1CCC[C@H]2C[C@@H]3CSC[C@]3(C(F)(F)F)O[C@H]21, C17H29F3NOPS**

Frequencies (harmonic, cm-1): 20, 26, 36, 50, 64, 68, 79, 95, 101, 116, 125, 134, 150, 170, 182, 208, 228, 233, 244, 256, 270, 280, 299, 321, 336, 346, 356, 366, 367, 387, 412, 441, 467, 472, 502, 538, 576, 588, 604, 623, 632, 662, 701, 709, 732, 735, 773, 783, 790, 793, 819, 838, 848, 874, 888, 895, 910, 919, 934, 944, 977, 994, 998, 1010, 1023, 1034, 1046, 1061, 1073, 1078, 1098, 1101, 1110, 1122, 1133, 1134, 1142, 1143, 1177, 1180, 1192, 1199, 1209, 1221, 1223, 1226, 1247, 1266, 1267, 1276, 1281, 1283, 1287, 1296, 1306, 1312, 1333, 1342, 1350, 1354, 1364, 1373, 1383, 1396, 1400, 1410, 1415, 1422, 1431, 1453, 1461, 1465, 1477, 1488, 1488, 1493, 1496, 1498, 1502, 1506, 1506, 1509, 1514, 1524, 2928, 2970, 2977, 3000, 3017, 3018, 3030, 3031, 3039, 3040, 3045, 3054, 3061, 3066, 3067, 3071, 3074, 3075, 3079, 3081, 3082, 3094, 3097, 3108, 3119, 3124, 3130, 3134, 3518
Zero-point energy: 283.8 kcal/mol
Entropy at 298.15 K (vibrations below 60 cm^-1 counted as 60): 700.7 J/(mol K)
Rotational constants (GHz): 0.287, 0.161, 0.132

**C/C(=C/C#N)C1CCC1, C8H11N**

Frequencies (harmonic, cm-1): 43, 103, 146, 161, 200, 222, 296, 349, 460, 484, 579, 589, 607, 742, 792, 824, 899, 933, 942, 957, 985, 1027, 1033, 1068, 1071, 1139, 1208, 1238, 1253, 1259, 1265, 1278, 1288, 1352, 1409, 1420, 1482, 1487, 1493, 1496, 1519, 1677, 2270, 3040, 3064, 3068, 3075, 3082, 3103, 3123, 3128, 3136, 3142, 3192
Zero-point energy: 107.5 kcal/mol
Entropy at 298.15 K (vibrations below 60 cm^-1 counted as 60): 394.2 J/(mol K)
Rotational constants (GHz): 2.448, 1.136, 0.882